# Geometry (computed, isolated molecules, Å, at the energy minimum)

24
C9H11NO3
H 2.23 3.31 1.02
C 1.60 0.71 0.80
H -1.27 2.61 0.19
H 0.59 4.01 0.55
C 0.40 -1.32 1.21
H -0.13 -1.84 2.00
O -2.19 0.49 -1.15
N -2.19 -2.36 -2.18
C 0.71 1.91 0.60
C 1.20 3.14 0.74
H 1.83 0.24 -0.15
H -2.25 -0.07 -1.94
H 0.90 -1.29 -0.85
H 0.26 -3.80 -0.83
H -0.87 -3.45 0.48
C -0.38 -3.03 -0.40
C -0.93 0.93 -1.05
H -1.21 1.08 1.04
C -0.73 1.67 0.26
C -1.41 -2.69 -1.39
H 2.53 1.02 1.27
C 0.40 -1.79 -0.04
O 1.00 -0.22 1.71
O -0.08 0.75 -1.88
SMILES: C=C(CO/C=C/CC#N)CC(=O)O

24
C9H11NO3
H -1.85 0.05 1.88
H 1.54 -2.91 0.55
O -0.19 -0.83 0.99
C 1.20 -2.78 -0.48
H 1.51 -3.66 -1.04
H -3.17 1.55 0.66
H -2.46 2.57 -0.71
H -1.97 -1.47 0.12
H -0.88 -3.23 -1.17
N 2.42 -0.67 -1.44
C 0.11 1.65 -0.51
C -0.90 0.34 1.44
H 2.48 1.19 -0.75
C -0.90 -1.63 0.17
C -2.31 1.83 0.07
C -0.29 -2.59 -0.54
O 2.49 1.89 -0.08
H -0.14 2.42 -1.23
C -1.11 1.32 0.31
H 0.43 0.77 -1.07
C 1.25 2.18 0.34
C 1.91 -1.62 -1.02
O 1.07 2.85 1.32
H -0.26 0.78 2.20
SMILES: C=C(CO/C=C\CC#N)CC(=O)O

26
C9H14NOP
C -0.50 -2.25 2.40
C 0.61 -0.88 -0.71
H -1.17 -2.16 0.39
C -0.15 0.43 -0.80
H -0.35 3.21 -1.75
C 0.57 -1.96 3.41
N -0.29 -0.30 5.25
H 0.91 -2.87 3.90
C -1.12 2.64 -2.27
H 0.85 1.53 -4.26
H -2.06 2.72 -1.72
H -1.01 2.05 0.25
H -1.28 3.07 -3.25
C 0.10 -1.03 4.44
H 1.43 -1.51 2.92
H 0.12 -1.63 -1.35
O 0.75 -1.38 0.60
C -0.38 -1.95 1.11
P -0.67 0.88 -2.48
H 1.63 -0.75 -1.08
C 0.99 1.10 -3.26
H -1.41 -2.73 2.73
H 1.48 0.13 -3.39
H 1.63 1.76 -2.68
C -0.47 1.12 0.30
H -0.20 0.75 1.29
SMILES: C=C(CO/C=C\CC#N)P(C)C